**Calculated reaction enthalpies from bond strengths (gas phase, 298.15 K, bond dissociation enthalpies in kJ/mol, machine-learned potential, ±2 kJ/mol)**

CCCC(=O)c1cccc(C)c1 + hydrogen bromide, Br -> CCCC(=O)Br + toluene, Cc1ccccc1; broken C-C in CCCC(=O)c1cccc(C)c1 409.2, Br-H in hydrogen bromide, Br 364.7; formed C-Br in CCCC(=O)Br 292.5, C-H in toluene, Cc1ccccc1 470.4; ΔH 773.9 - 762.9 = 11.0 kJ/mol